**Conformers (computed, isolated molecules, atoms numbered as in the SMILES, hydrogens last, from a machine-learned potential, ±0.004 eV)**

C[C@H]1CCSC[C@]1(C/C(=N\O)c1c[nH]nn1)[N+](=O)[O-]

conformer: shape | ΔE (eV)
1: C6-C7-C8-C9 -60°; C7-C8-C9-N10 -95°; C9-N10-O11-H32 176°; C8-C9-C12-C13 -167°; C6-C7-N17-O18 -147°; C1 on C2 axial; C8 on C7 equatorial; N17 on C7 axial | 0.000
2: C6-C7-C8-C9 -82°; C7-C8-C9-N10 -95°; C9-N10-O11-H32 179°; C8-C9-C12-C13 -172°; C6-C7-N17-O18 -115°; C1 on C2 equatorial; C8 on C7 axial; N17 on C7 equatorial | 0.079
3: C6-C7-C8-C9 -160°; C7-C8-C9-N10 -94°; C9-N10-O11-H32 -176°; C8-C9-C12-C13 -148°; C6-C7-N17-O18 -150°; C1 on C2 axial; C8 on C7 equatorial; N17 on C7 axial | 0.085
4: C6-C7-C8-C9 31°; C7-C8-C9-N10 -91°; C9-N10-O11-H32 -175°; C8-C9-C12-C13 -170°; C6-C7-N17-O18 134°; C1 on C2 equatorial; C8 on C7 axial; N17 on C7 equatorial | 0.095

C[C@H]1CCSC[C@@]1(C/C(=N/O)c1c[nH]nn1)[N+](=O)[O-]

1: C6-C7-C8-C9 64°; C7-C8-C9-N10 3°; C9-N10-O11-H32 -178°; C8-C9-C12-C13 -177°; C6-C7-N17-O18 14°; C1 on C2 axial; C8 on C7 axial; N17 on C7 equatorial | 0.000
2: C6-C7-C8-C9 -62°; C7-C8-C9-N10 -90°; C9-N10-O11-H32 178°; C8-C9-C12-C13 -175°; C6-C7-N17-O18 -52°; C1 on C2 equatorial; C8 on C7 equatorial; N17 on C7 axial | 0.088
3: C6-C7-C8-C9 56°; C7-C8-C9-N10 -88°; C9-N10-O11-H32 178°; C8-C9-C12-C13 -171°; C6-C7-N17-O18 138°; C1 on C2 equatorial; C8 on C7 equatorial; N17 on C7 axial | 0.101
4: C6-C7-C8-C9 -77°; C7-C8-C9-N10 53°; C9-N10-O11-H32 -179°; C8-C9-C12-C13 -176°; C6-C7-N17-O18 -54°; C1 on C2 equatorial; C8 on C7 equatorial; N17 on C7 axial | 0.134
5: C6-C7-C8-C9 -48°; C7-C8-C9-N10 -99°; C9-N10-O11-H32 178°; C8-C9-C12-C13 -178°; C6-C7-N17-O18 0°; C1 on C2 axial; C8 on C7 axial; N17 on C7 equatorial | 0.139

N#CCCO[SiH3]

1: C2-C3-C4-O5 -180°; C3-C4-O5-Si6 -180° | 0.000
2: C2-C3-C4-O5 -65°; C3-C4-O5-Si6 166° | 0.017

CC(C)(CCN)C1CC1

1: C1-C2-C4-C5 -179°; C2-C4-C5-N6 179°; C4-C5-N6-H20 58°; C1-C2-C7-C8 -149° | 0.000
2: C1-C2-C4-C5 -62°; C2-C4-C5-N6 179°; C4-C5-N6-H20 -58°; C1-C2-C7-C8 157° | 0.018
3: C1-C2-C4-C5 -62°; C2-C4-C5-N6 177°; C4-C5-N6-H20 62°; C1-C2-C7-C8 155° | 0.022
4: C1-C2-C4-C5 -178°; C2-C4-C5-N6 78°; C4-C5-N6-H20 -73°; C1-C2-C7-C8 -143° | 0.026
5: C1-C2-C4-C5 -57°; C2-C4-C5-N6 -179°; C4-C5-N6-H20 -59°; C1-C2-C7-C8 -80° | 0.037

C/N=C(\CF)c1ccc(C#N)cc1

1: N2-C3-C4-F5 -107°; N2-C3-C6-C7 -12° | 0.000
2: N2-C3-C4-F5 -53°; N2-C3-C6-C7 22° | 0.027

SCOCOCc1ccc(Cl)cc1

1: H14-S1-C2-O3 -76°; S1-C2-O3-C4 93°; C2-O3-C4-O5 -66°; O3-C4-O5-C6 -67°; C4-O5-C6-C7 175° | 0.000
2: H14-S1-C2-O3 68°; S1-C2-O3-C4 71°; C2-O3-C4-O5 65°; O3-C4-O5-C6 69°; C4-O5-C6-C7 -179° | 0.003
3: H14-S1-C2-O3 70°; S1-C2-O3-C4 -179°; C2-O3-C4-O5 -66°; O3-C4-O5-C6 -62°; C4-O5-C6-C7 99° | 0.047
4: H14-S1-C2-O3 -68°; S1-C2-O3-C4 -65°; C2-O3-C4-O5 -61°; O3-C4-O5-C6 172°; C4-O5-C6-C7 71° | 0.084
5: H14-S1-C2-O3 68°; S1-C2-O3-C4 174°; C2-O3-C4-O5 -67°; O3-C4-O5-C6 -67°; C4-O5-C6-C7 179° | 0.090